## Conformers, calculated (isolated molecules, atoms numbered as in the SMILES, hydrogens last, machine-learned potential, ±0.1 kcal/mol)

### CC(=O)N[C@H](Cc1nc2c([nH]1)CCN2)[C@@H](C)c1nnsn1

{"conformer": "1", "shape": "C1-C2-N4-C5 179°; C2-N4-C5-C6 -129°; N4-C5-C6-C7 -59°; C5-C6-C7-N8 39°; N4-C5-C15-C16 -63°; hydrogen bond N4-H···N8 2.10 Å", "delta_e_kcal_per_mol": 0.00}
{"conformer": "2", "shape": "C1-C2-N4-C5 -177°; C2-N4-C5-C6 -71°; N4-C5-C6-C7 129°; C5-C6-C7-N8 115°; N4-C5-C15-C16 -173°; hydrogen bond N4-H···N18 2.22 Å; hydrogen bond N11-H···O3 2.04 Å", "delta_e_kcal_per_mol": 0.78}
{"conformer": "3", "shape": "C1-C2-N4-C5 177°; C2-N4-C5-C6 -72°; N4-C5-C6-C7 127°; C5-C6-C7-N8 121°; N4-C5-C15-C16 -62°; hydrogen bond N4-H···N18 2.14 Å; hydrogen bond N11-H···O3 1.99 Å", "delta_e_kcal_per_mol": 0.84}
{"conformer": "4", "shape": "C1-C2-N4-C5 -173°; C2-N4-C5-C6 -110°; N4-C5-C6-C7 -57°; C5-C6-C7-N8 -99°; N4-C5-C15-C16 -60°; hydrogen bond N4-H···N18 2.15 Å", "delta_e_kcal_per_mol": 1.21}
{"conformer": "5", "shape": "C1-C2-N4-C5 -179°; C2-N4-C5-C6 -70°; N4-C5-C6-C7 129°; C5-C6-C7-N8 110°; N4-C5-C15-C16 -173°; hydrogen bond N11-H···O3 2.06 Å", "delta_e_kcal_per_mol": 1.88}

### COCCC(O)(O)CF

{"conformer": "1", "shape": "C1-O2-C3-C4 179°; O2-C3-C4-C5 -63°; C3-C4-C5-O6 -58°; C4-C5-O6-H17 157°; C4-C5-O7-H18 -34°; hydrogen bond O7-H···O2 1.87 Å", "delta_e_kcal_per_mol": 0.00}
{"conformer": "2", "shape": "C1-O2-C3-C4 -79°; O2-C3-C4-C5 -61°; C3-C4-C5-O6 -60°; C4-C5-O6-H17 170°; C4-C5-O7-H18 -41°; hydrogen bond O7-H···O2 1.90 Å", "delta_e_kcal_per_mol": 1.25}
{"conformer": "3", "shape": "C1-O2-C3-C4 178°; O2-C3-C4-C5 -57°; C3-C4-C5-O6 68°; C4-C5-O6-H17 -36°; C4-C5-O7-H18 -157°; hydrogen bond O6-H···O2 1.92 Å", "delta_e_kcal_per_mol": 2.16}
{"conformer": "4", "shape": "C1-O2-C3-C4 -80°; O2-C3-C4-C5 -59°; C3-C4-C5-O6 60°; C4-C5-O6-H17 -36°; C4-C5-O7-H18 -166°; hydrogen bond O6-H···O2 1.89 Å", "delta_e_kcal_per_mol": 3.54}
{"conformer": "5", "shape": "C1-O2-C3-C4 -180°; O2-C3-C4-C5 -180°; C3-C4-C5-O6 -60°; C4-C5-O6-H17 -170°; C4-C5-O7-H18 169°", "delta_e_kcal_per_mol": 3.54}